Isomers of C5H8O3S2, computed (gas phase, 298.15 K, machine-learned potential, ±0.2 kcal/mol)

isomer: ΔH relative to the lowest isomer listed (kcal/mol)
- CS(=O)(=O)/C=C/[C@@H](S)C=O: 0.0
- CS(=O)(=O)/C=C\[C@@H](S)C=O: 0.0